# Calculated proton affinities of Nc1cccc(C2CC2)n1 (gas phase, 298.15 K, ±2 kJ/mol)

ion formed,atom,proton affinity (kJ/mol)
Nc1cccc(C2CC2)[nH+]1,N,969.2
[NH3+]c1cccc(C2CC2)n1,N,888.3